Conformers, computed (gas phase, atoms numbered as in the SMILES, hydrogens last, ±0.4 kJ/mol)

**F[C@H](Br)COC(F)(F)F**

conformer: shape | ΔE (kJ/mol)
- 1: F1-C2-C4-O5 -62°; C2-C4-O5-C6 -99°; C4-O5-C6-F7 -64° | 0.00
- 2: F1-C2-C4-O5 -67°; C2-C4-O5-C6 174°; C4-O5-C6-F7 178° | 0.02
- 3: F1-C2-C4-O5 -171°; C2-C4-O5-C6 -175°; C4-O5-C6-F7 62° | 3.79
- 4: F1-C2-C4-O5 -178°; C2-C4-O5-C6 99°; C4-O5-C6-F7 -56° | 4.68

**F[C@H](Br)COc1ccccc1**

- 1: F1-C2-C4-O5 -67°; C2-C4-O5-C6 176°; C4-O5-C6-C7 -177° | 0.00
- 2: F1-C2-C4-O5 -67°; C2-C4-O5-C6 -80°; C4-O5-C6-C7 -1° | 1.71
- 3: F1-C2-C4-O5 -172°; C2-C4-O5-C6 -176°; C4-O5-C6-C7 -5° | 2.82
- 4: F1-C2-C4-O5 -67°; C2-C4-O5-C6 97°; C4-O5-C6-C7 170° | 3.80

**F[C@H](Br)Cc1ccco1**

- 1: F1-C2-C4-C5 -174°; C2-C4-C5-C6 -117° | 0.00
- 2: F1-C2-C4-C5 -64°; C2-C4-C5-C6 110° | 0.60
- 3: F1-C2-C4-C5 -64°; C2-C4-C5-C6 -98° | 3.68
- 4: F1-C2-C4-C5 -175°; C2-C4-C5-C6 79° | 4.54
- 5: F1-C2-C4-C5 56°; C2-C4-C5-C6 92° | 6.33

**F[C@H](Br)Cc1cccs1**

- 1: F1-C2-C4-C5 -65°; C2-C4-C5-C6 84° | 0.00
- 2: F1-C2-C4-C5 -173°; C2-C4-C5-C6 -99° | 0.09
- 3: F1-C2-C4-C5 63°; C2-C4-C5-C6 -66° | 3.46

**FC(F)(F)[C@H](Br)CBr**

- 1: F1-C2-C5-Br6 -56°; C2-C5-C7-Br8 -169° | 0.00
- 2: F1-C2-C5-Br6 -174°; C2-C5-C7-Br8 -76° | 2.85
- 3: F1-C2-C5-Br6 57°; C2-C5-C7-Br8 66° | 6.96

**FC(F)(F)C[C@H](Br)c1ccco1**

- 1: F1-C2-C5-C6 55°; C2-C5-C6-Br7 -170°; C5-C6-C8-C9 -133° | 0.00
- 2: F1-C2-C5-C6 174°; C2-C5-C6-Br7 -163°; C5-C6-C8-C9 24° | 5.17
- 3: F1-C2-C5-C6 71°; C2-C5-C6-Br7 -73°; C5-C6-C8-C9 -134° | 5.86
- 4: F1-C2-C5-C6 72°; C2-C5-C6-Br7 -72°; C5-C6-C8-C9 17° | 7.85
- 5: F1-C2-C5-C6 -55°; C2-C5-C6-Br7 75°; C5-C6-C8-C9 119° | 15.62